**Effects of one substituent (calculated, gas phase, 298.15 K, ±0.5 kcal/mol)**

**Bond dissociation enthalpy**

substituent: molecule, product, bond dissociation enthalpy (kcal/mol)
methoxy: COCC(C)CO, COC[C](C)CO + [H], 98.6
chloro: CC(CO)CCl, C[C](CO)CCl + [H], 95.9
formyl: CC(CO)CC=O, C[C](CO)CC=O + [H], 96.9
carboxy: CC(CO)CC(=O)O, C[C](CO)CC(=O)O + [H], 97.2
acetamido: CC(=O)NCC(C)CO, C[C](CO)CNC(C)=O + [H], 98.6
benzyl: CC(CO)CCc1ccccc1, C[C](CO)CCc1ccccc1 + [H], 95.6
amino: CC(CN)CO, C[C](CN)CO + [H], 98.9
mercapto: CC(CO)CS, C[C](CO)CS + [H], 95.1

cyclopropyl: CSc1ncccc1C1CC1, CSc1nc[c]cc1C1CC1 + [H], 113.8
H: CSc1ccccn1, CSc1cc[c]cn1 + [H], 114.1
acetoxy: CSc1ncccc1OC(C)=O, CSc1nc[c]cc1OC(C)=O + [H], 114.0
benzyl: CSc1ncccc1Cc1ccccc1, CSc1nc[c]cc1Cc1ccccc1 + [H], 113.7
dimethylamino: CSc1ncccc1N(C)C, CSc1nc[c]cc1N(C)C + [H], 113.2
cyano: CSc1ncccc1C#N, CSc1nc[c]cc1C#N + [H], 114.8
methoxy: COc1cccnc1SC, COc1c[c]cnc1SC + [H], 113.5
amino: CSc1ncccc1N, CSc1nc[c]cc1N + [H], 113.6

**Deprotonation enthalpy**

substituent: molecule, product, deprotonation enthalpy (kcal/mol)
isopropenyl: C=Cc1cc(C(=C)C)[nH]n1, C=Cc1cc(C(=C)C)[n-]n1, 345.3
dimethylamino: C=Cc1cc(N(C)C)[nH]n1, C=Cc1cc(N(C)C)[n-]n1, 347.7
carboxy: C=Cc1cc(C(=O)O)[nH]n1, C=Cc1cc(C(=O)O)[n-]n1, 340.2
phenyl: C=Cc1cc(-c2ccccc2)[nH]n1, C=Cc1cc(-c2ccccc2)[n-]n1, 342.4
cyclopropyl: C=Cc1cc(C2CC2)[nH]n1, C=Cc1cc(C2CC2)[n-]n1, 348.8
nitro: C=Cc1cc([N+](=O)[O-])[nH]n1, C=Cc1cc([N+](=O)[O-])[n-]n1, 329.3
acetamido: C=Cc1cc(NC(C)=O)[nH]n1, C=Cc1cc(NC(C)=O)[n-]n1, 341.7
H: C=Cc1cc[nH]n1, C=Cc1cc[n-]n1, 349.6